## Reaction enthalpies from bond strengths, computed (isolated molecules, 298.15 K, bond dissociation enthalpies in kcal/mol, ±0.5 kcal/mol)

COC(=O)C=CC1CC1 + Cl -> COC(=O)Cl + C=CC1CC1; broken C-C in COC(=O)C=CC1CC1 106.4, Cl-H in Cl 103.0; formed C-Cl in COC(=O)Cl 86.0, C-H in C=CC1CC1 110.3; ΔH 209.4 - 196.3 = 13.1 kcal/mol

COC=CC1CC1CF + ClCl -> FCC1CC1C=COCCl + Cl; broken C-H in COC=CC1CC1CF 98.4, Cl-Cl in ClCl 57.8; formed C-Cl in FCC1CC1C=COCCl 82.7, H-Cl in Cl 103.0; ΔH 156.2 - 185.7 = -29.5 kcal/mol